Tautomeric equilibria (calculated, gas phase, 298.15 K, machine-learned potential, ±0.02 eV)

| tautomer A | tautomer B | ΔH (A to B) (eV) | ΔG (A to B) (eV) | B at equilibrium (%) |
| --- | --- | --- | --- | --- |
| O=C(O)NOc1ccccc1 | OC(O)=NOc1ccccc1 | 0.371 | 0.373 | <1 |